Electron affinities of radicals (calculated, gas phase, 298.15 K, from a machine-learned potential, ±0.03 eV)

radical,anion,electron affinity (eV)
Cc1ccc([CH]C(=O)ON=CC(N)=O)cc1,Cc1ccc([CH-]C(=O)ON=CC(N)=O)cc1,2.431
Cc1ccc(CC(=O)ON=CC([NH])=O)cc1,Cc1ccc(CC(=O)ON=CC([NH-])=O)cc1,3.678